**Conformers (calculated, isolated molecules, atoms numbered as in the SMILES, hydrogens last, from a machine-learned potential, ±0.4 kJ/mol)**

**CC(C)[C@H]1CCC[C@H]1COc1ccnnc1**

conformer	shape	relative energy (kJ/mol)
1	C1-C2-C4-C5 -179°; C7-C8-C9-O10 -65°; C8-C9-O10-C11 -179°; C9-O10-C11-C12 -2°	0.00
2	C1-C2-C4-C5 -179°; C7-C8-C9-O10 -65°; C8-C9-O10-C11 180°; C9-O10-C11-C12 178°	2.16
3	C1-C2-C4-C5 56°; C7-C8-C9-O10 -64°; C8-C9-O10-C11 180°; C9-O10-C11-C12 -2°	2.89
4	C1-C2-C4-C5 50°; C7-C8-C9-O10 60°; C8-C9-O10-C11 178°; C9-O10-C11-C12 -177°	4.70
5	C1-C2-C4-C5 58°; C7-C8-C9-O10 -56°; C8-C9-O10-C11 -77°; C9-O10-C11-C12 176°	5.27

**CC(C)[C@H]1CCC[C@@H]1/N=C/C1CCCCC1**

conformer	shape	relative energy (kJ/mol)
1	C1-C2-C4-C5 176°; C7-C8-N9-C10 122°; N9-C10-C11-C12 7°; C10 on C11 axial	0.00
2	C1-C2-C4-C5 61°; C7-C8-N9-C10 121°; N9-C10-C11-C12 6°; C10 on C11 axial	2.79
3	C1-C2-C4-C5 -67°; C7-C8-N9-C10 126°; N9-C10-C11-C12 8°; C10 on C11 axial	4.51
4	C1-C2-C4-C5 177°; C7-C8-N9-C10 121°; N9-C10-C11-C12 86°; C10 on C11 axial	6.55